**Geometry (computed, gas phase, Å, at the energy minimum)**

**CC(C)(C)[C@H]1CO[C@H](N)C1, C8H17NO**

27
CC(C)(C)[C@H]1CO[C@H](N)C1 C8H17NO
C 0.4761 0.2687 2.4262
C 0.7686 0.4241 0.9333
C 0.3481 1.8231 0.4821
C 2.2723 0.2634 0.7143
C 0.0293 -0.6880 0.1651
C -1.4951 -0.7322 0.4093
O -2.0913 -1.0841 -0.8276
C -1.3178 -0.4103 -1.8279
N -1.5764 -0.9070 -3.1365
C 0.1200 -0.6180 -1.3712
H -0.5856 0.3926 2.6424
H 1.0219 1.0165 3.0030
H 0.7815 -0.7182 2.7787
H 0.9144 2.5736 1.0352
H 0.5428 1.9812 -0.5788
H -0.7097 2.0115 0.6642
H 2.6080 -0.7188 1.0510
H 2.5383 0.3690 -0.3377
H 2.8227 1.0196 1.2757
H 0.4575 -1.6344 0.5017
H -1.7918 -1.4737 1.1469
H -1.8676 0.2449 0.7344
H -1.5808 0.6539 -1.8060
H -1.3928 -1.9016 -3.1699
H -2.5446 -0.7634 -3.3870
H 0.7746 0.1693 -1.7374
H 0.4777 -1.5619 -1.7835

Rotational constants (GHz): 2.502, 0.839, 0.756

**CC(C)(C)[C@H]1CO[C@@H](N)C1, C8H17NO**

27
CC(C)(C)[C@H]1CO[C@@H](N)C1 C8H17NO
C 1.1100 -1.6539 0.5263
C -0.2545 -1.0184 0.7922
C -0.4359 -0.8374 2.2997
C -1.3414 -1.9592 0.2741
C -0.4150 0.3502 0.1107
C 0.4960 1.4654 0.6335
O 0.6326 2.4125 -0.4236
C 0.0042 1.9163 -1.6209
N 0.7532 2.2294 -2.7955
C -0.1456 0.4254 -1.3872
H 1.2450 -1.8914 -0.5283
H 1.9315 -1.0098 0.8395
H 1.1918 -2.5867 1.0856
H -0.4082 -1.8031 2.8062
H -1.3953 -0.3670 2.5217
H 0.3532 -0.2157 2.7243
H -2.3344 -1.5511 0.4692
H -1.2455 -2.1224 -0.7998
H -1.2723 -2.9295 0.7678
H -1.4509 0.6661 0.2784
H 0.0804 1.9657 1.5083
H 1.4864 1.0848 0.8962
H -0.9735 2.3972 -1.7146
H 1.6940 1.8660 -2.7084
H 0.8262 3.2309 -2.9102
H 0.7993 -0.0607 -1.6408
H -0.9314 -0.0036 -2.0044

Rotational constants (GHz): 2.528, 0.809, 0.732